## Geometry and vibrations of COC(=O)[C@]1(S(=O)(=O)C2CCCCC2)CC[C@]2(Cl)NC[C@@H]21, C14H22ClNO4S, computed (isolated molecules, Å, at the energy minimum)

43
COC(=O)[C@]1(S(=O)(=O)C2CCCCC2)CC[C@]2(Cl)NC[C@@H]21
H -3.434 -0.715 -0.420
O 0.553 -0.191 -2.926
H -1.354 -2.804 0.339
C -3.645 -1.613 1.519
H -4.725 -1.462 1.536
C 0.821 2.248 -1.517
H -1.308 -1.719 -1.039
H 1.469 2.142 -2.384
C -2.941 -0.516 2.308
S -0.763 0.830 0.156
H 1.884 4.096 -1.017
C 0.813 0.883 -0.782
C 0.854 -0.269 -1.767
C -3.148 -1.641 0.078
C 1.362 -2.529 -2.070
H -3.298 -0.491 3.337
H 4.479 2.444 -0.328
H -1.216 -1.702 2.777
C -1.434 -0.741 2.302
N 3.597 2.042 -0.613
H -3.451 -2.578 1.997
C 1.989 0.928 0.207
H 0.188 -1.129 0.945
O 1.290 -1.402 -1.186
C -1.631 -1.802 -0.001
H 1.761 0.499 1.178
C 1.415 3.249 -0.522
H 4.042 0.185 0.417
H 3.446 -0.013 -1.247
H 1.764 -3.340 -1.474
H 0.665 3.601 0.181
H 0.372 -2.777 -2.444
Cl 2.886 3.067 1.810
H -0.917 0.031 2.869
H -3.614 -2.461 -0.469
O -1.826 1.004 -0.793
C 2.446 2.411 0.202
O -0.603 1.784 1.220
H -3.168 0.459 1.868
C -0.856 -0.821 0.887
H 2.014 -2.305 -2.909
H -0.172 2.515 -1.872
C 3.392 0.604 -0.353

Harmonic vibrations (cm^-1): 16, 46, 64, 72, 83, 96, 107, 134, 150, 165, 175, 191, 229, 235, 240, 264, 290, 293, 299, 328, 347, 352, 364, 392, 404, 448, 450, 475, 483, 514, 538, 610, 630, 683, 685, 706, 735, 791, 793, 824, 833, 859, 869, 889, 894, 897, 937, 940, 962, 987, 1004, 1017, 1034, 1039, 1058, 1064, 1072, 1093, 1114, 1123, 1130, 1141, 1154, 1167, 1172, 1177, 1185, 1199, 1217, 1222, 1238, 1254, 1256, 1284, 1298, 1311, 1319, 1324, 1329, 1334, 1345, 1357, 1360, 1361, 1383, 1388, 1392, 1396, 1402, 1476, 1478, 1482, 1485, 1495, 1496, 1497, 1498, 1507, 1512, 1523, 1798, 3013, 3022, 3026, 3038, 3047, 3052, 3065, 3080, 3081, 3085, 3088, 3089, 3092, 3108, 3110, 3112, 3138, 3138, 3148, 3153, 3180, 3568
Zero-point energy: 226.1 kcal/mol
Entropy at 298.15 K (vibrations below 60 cm^-1 counted as 60): 612.9 J/(mol K)
Rotational constants (GHz): 0.425, 0.221, 0.179